Calculated positions (Å) and forces (eV/Å, ±0.009), distorted molecules. Atoms in the order of the SMILES, hydrogens last

CC(C)C=C=CCC1CCC1:

Energy above the relaxed shape: 0.562 eV

atom x y z Fx Fy Fz
C1 -1.378 -2.119 2.734 1.130 1.571 1.306
C2 -0.556 -0.786 2.832 -0.047 -1.620 1.481
C3 0.824 -1.003 2.250 0.202 2.522 -0.814
C4 -1.335 0.351 2.267 1.524 -0.510 -0.916
C5 -0.924 1.053 1.243 -0.081 0.549 0.125
C6 -0.532 1.814 0.254 0.045 0.662 0.212
C7 -0.828 1.476 -1.182 0.356 -0.846 0.381
C8 0.445 1.193 -1.916 0.989 2.703 -1.443
C9 0.392 0.745 -3.405 -1.869 0.036 -0.960
C10 1.568 -0.150 -3.139 1.346 -1.581 -0.801
C11 1.256 -0.026 -1.662 1.827 -1.258 2.089
H12 -1.492 -2.338 1.731 -0.335 -0.563 -2.135
H13 -2.340 -1.974 3.168 -0.760 -0.100 0.428
H14 -0.853 -2.937 3.206 0.081 -0.138 0.277
H15 -0.422 -0.587 3.924 -0.131 -0.041 -0.588
H16 0.758 -1.195 1.174 0.003 -0.002 0.096
H17 1.385 -0.012 2.360 -0.369 -1.465 -0.159
H18 1.365 -1.806 2.697 0.288 -0.457 0.531
H19 -2.275 0.513 2.689 -1.420 0.420 0.588
H20 0.031 2.757 0.471 -0.484 -0.935 -0.232
H21 -1.440 0.562 -1.242 -0.051 0.384 0.155
H22 -1.343 2.283 -1.665 -0.391 0.450 -0.246
H23 1.132 2.115 -1.895 -0.896 -1.127 0.167
H24 0.461 1.468 -4.233 -0.001 -0.080 0.498
H25 -0.532 0.137 -3.589 0.631 0.443 0.205
H26 1.610 -1.187 -3.595 -0.221 1.209 0.538
H27 2.512 0.334 -3.383 0.022 0.103 -0.030
H28 2.103 0.007 -0.908 -0.888 0.120 -0.930
H29 0.632 -0.843 -1.349 -0.501 -0.449 0.180

CO[C@H]1CCC=C[C@H]1C(N)=O:

Energy above the relaxed shape: 0.143 eV

atom x y z Fx Fy Fz
C1 -2.262 -0.058 1.585 -0.006 0.005 -0.003
O2 -1.349 0.828 0.966 0.004 0.008 0.001
C3 -0.706 0.264 -0.171 0.034 0.022 -0.036
C4 0.058 1.369 -0.871 -0.023 0.036 -0.005
C5 0.543 0.879 -2.230 -0.030 0.002 -0.010
C6 1.141 -0.493 -2.139 0.036 -0.044 0.014
C7 1.002 -1.296 -1.083 0.040 0.086 -0.067
C8 0.200 -0.934 0.143 1.929 2.686 -0.710
C9 1.171 -0.832 1.328 0.072 0.038 -0.019
N10 1.127 0.294 2.080 -0.008 -0.007 0.007
O11 1.951 -1.742 1.547 -0.033 0.024 0.003
H12 -2.946 -0.483 0.847 -0.005 0.001 0.002
H13 -1.751 -0.871 2.107 0.006 -0.005 -0.003
H14 -2.829 0.524 2.306 0.004 -0.007 0.005
H15 -1.486 -0.106 -0.852 0.003 0.003 0.004
H16 0.911 1.661 -0.256 0.005 -0.003 0.003
H17 -0.591 2.237 -0.976 0.010 -0.009 0.000
H18 -0.288 0.867 -2.943 0.004 -0.001 0.012
H19 1.278 1.574 -2.639 0.009 0.008 -0.003
H20 1.725 -0.841 -2.983 -0.013 0.006 0.005
H21 1.490 -2.259 -1.060 0.005 -0.019 0.002
H22 -0.375 -1.729 0.369 -2.064 -2.829 0.791
H23 0.330 0.907 2.006 0.015 -0.006 0.001
H24 1.705 0.308 2.900 0.000 0.008 0.011

C=CC(=C)CO/C=C\CN:

Energy above the relaxed shape: 0.417 eV

atom x y z Fx Fy Fz
C1 -1.451 1.086 1.328 0.049 -0.030 0.023
C2 -0.487 0.375 1.927 -0.041 0.034 -0.029
C3 0.932 0.408 1.577 -0.021 0.028 -0.025
C4 1.817 -0.354 2.234 0.024 -0.015 0.018
C5 1.396 1.320 0.474 0.013 -0.006 -0.016
O6 0.770 1.039 -0.774 0.005 -0.016 -0.005
C7 1.071 -0.199 -1.268 0.009 0.026 0.022
C8 0.197 -0.901 -1.987 -0.038 -0.008 0.009
C9 -1.225 -0.483 -2.228 -0.072 0.000 -0.138
N10 -2.214 -1.229 -1.442 -1.506 -0.896 -7.423
H11 -1.240 1.740 0.495 -0.007 0.007 -0.005
H12 -2.476 1.012 1.658 -0.006 -0.004 0.004
H13 -0.749 -0.286 2.745 -0.007 -0.009 0.012
H14 2.867 -0.340 1.979 0.008 -0.002 0.003
H15 1.507 -1.001 3.043 -0.002 -0.002 0.002
H16 2.483 1.246 0.370 -0.011 -0.002 0.004
H17 1.137 2.354 0.694 0.001 0.001 0.003
H18 2.074 -0.554 -1.056 0.008 0.003 0.001
H19 0.533 -1.851 -2.382 0.003 -0.006 -0.002
H20 -1.477 -0.605 -3.281 0.024 0.022 0.013
H21 -1.338 0.573 -1.992 -0.001 -0.009 0.007
H22 -2.144 -2.216 -1.652 -0.072 0.036 -0.124
H23 -2.013 -1.143 -0.577 1.639 0.853 7.646

O=C(/C=C\C(F)F)CBr:

Energy above the relaxed shape: 2.669 eV

atom x y z Fx Fy Fz
O1 0.232 1.350 -1.050 3.499 2.194 -8.633
C2 -0.193 0.987 -0.089 -4.193 -0.102 10.971
C3 -0.467 -0.333 0.469 0.986 -5.276 0.594
C4 0.022 -1.545 -0.052 -0.555 6.835 -2.084
C5 0.653 -1.668 -1.376 2.202 4.045 -2.733
F6 1.639 -2.556 -1.415 0.455 -1.565 0.553
F7 -0.205 -1.974 -2.395 -0.420 -0.347 0.683
C8 -0.520 2.116 1.098 7.003 2.182 -6.815
Br9 0.581 1.959 2.548 1.532 -0.510 1.896
H10 -0.888 -0.581 1.522 0.422 1.550 -1.934
H11 -0.242 -2.364 0.388 -1.180 -4.834 2.768
H12 1.204 -0.678 -1.764 -1.607 -1.760 1.274
H13 -0.169 3.157 0.538 -1.355 -2.572 1.444
H14 -1.405 2.142 1.433 -6.788 0.157 2.016